**Computed reaction enthalpies from bond strengths (isolated molecules, 298.15 K, bond dissociation enthalpies in kcal/mol, ±0.5 kcal/mol)**

N#Cc1ccc(CC=O)cc1 + O → N#CO + O=CCc1ccccc1; broken C-C in N#Cc1ccc(CC=O)cc1 133.5, O-H in O 118.6; formed C-O in N#CO 117.6, C-H in O=CCc1ccccc1 113.0; ΔH 252.1 - 230.6 = 21.5 kcal/mol

NC(=O)CC(=O)C(N)=O + CCl → CC(=O)C(=O)CC(N)=O + NCl; broken C-N in NC(=O)CC(=O)C(N)=O 101.0, C-Cl in CCl 83.6; formed C-C in CC(=O)C(=O)CC(N)=O 83.6, N-Cl in NCl 61.3; ΔH 184.6 - 144.9 = 39.7 kcal/mol

NC(=O)CC(=O)CC(=O)O + CCl → COC(=O)CC(=O)CC(N)=O + Cl; broken O-H in NC(=O)CC(=O)CC(=O)O 110.9, C-Cl in CCl 83.6; formed O-C in COC(=O)CC(=O)CC(N)=O 89.5, H-Cl in Cl 103.0; ΔH 194.5 - 192.5 = 2.0 kcal/mol

NC(=O)COC(F)(F)F + ClCl → O=C(Cl)COC(F)(F)F + NCl; broken C-N in NC(=O)COC(F)(F)F 102.4, Cl-Cl in ClCl 57.8; formed C-Cl in O=C(Cl)COC(F)(F)F 83.6, N-Cl in NCl 61.3; ΔH 160.2 - 144.9 = 15.3 kcal/mol

NCC(=O)C1CC1 + [H][H] → N + CC(=O)C1CC1; broken N-C in NCC(=O)C1CC1 80.8, H-H in [H][H] 104.1; formed N-H in N 107.2, C-H in CC(=O)C1CC1 96.3; ΔH 184.9 - 203.5 = -18.6 kcal/mol